Conformers, computed (isolated molecules, atoms numbered as in the SMILES, hydrogens last, from a machine-learned potential, ±0.004 eV):

N#Cc1cnnc2ccc(NC(=O)Nc3ccnnc3)cc12:

conformer	shape	ΔE (eV)
1	C9-C10-N11-C12 178°; C10-N11-C12-O13 0°; N11-C12-N14-C15 179°; C12-N14-C15-C16 0°	0.000
2	C9-C10-N11-C12 -21°; C10-N11-C12-O13 -1°; N11-C12-N14-C15 179°; C12-N14-C15-C16 -9°	0.001
3	C9-C10-N11-C12 -154°; C10-N11-C12-O13 -169°; N11-C12-N14-C15 -180°; C12-N14-C15-C16 6°	0.044
4	C9-C10-N11-C12 -11°; C10-N11-C12-O13 -2°; N11-C12-N14-C15 178°; C12-N14-C15-C16 173°	0.062
5	C9-C10-N11-C12 171°; C10-N11-C12-O13 -1°; N11-C12-N14-C15 178°; C12-N14-C15-C16 167°	0.079

N#Cc1cnncc1CS[C@H]1CCC[C@H]2COC[C@H]2C1:

conformer	shape	ΔE (eV)
1	C7-C8-C9-S10 -101°; C8-C9-S10-C11 62°; C9-S10-C11-C12 64°	0.000
2	C7-C8-C9-S10 -101°; C8-C9-S10-C11 62°; C9-S10-C11-C12 145°	0.015
3	C7-C8-C9-S10 -57°; C8-C9-S10-C11 -85°; C9-S10-C11-C12 -73°	0.036
4	C7-C8-C9-S10 -72°; C8-C9-S10-C11 -74°; C9-S10-C11-C12 162°	0.039
5	C7-C8-C9-S10 -102°; C8-C9-S10-C11 63°; C9-S10-C11-C12 68°	0.054